**Bonds broken and formed, computed (gas phase, 298.15 K, bond dissociation enthalpies in kcal/mol, ±0.5 kcal/mol)**

C#Cc1cnc(S)cn1 + chloromethane, CCl → methanethiol, CS + C#Cc1cnc(Cl)cn1
Broken: S-C in C#Cc1cnc(S)cn1 85.3, C-Cl in chloromethane, CCl 83.6
Formed: S-C in methanethiol, CS 74.4, C-Cl in C#Cc1cnc(Cl)cn1 92.6
ΔH = 168.9 - 167.0 = 1.9 kcal/mol

C#Cc1cnccn1 + ammonia, N → C#Cc1nccnc1N + hydrogen, [H][H]
Broken: C-H in C#Cc1cnccn1 108.1, N-H in ammonia, N 107.2
Formed: C-N in C#Cc1nccnc1N 108.2, H-H in hydrogen, [H][H] 104.1
ΔH = 215.3 - 212.3 = 3.0 kcal/mol

CC(=O)c1cnccn1 + hydrogen sulfide, S → CC(=O)S + c1cnccn1
Broken: C-C in CC(=O)c1cnccn1 93.0, S-H in hydrogen sulfide, S 90.9
Formed: C-S in CC(=O)S 74.1, C-H in c1cnccn1 107.5
ΔH = 183.9 - 181.6 = 2.3 kcal/mol

CCc1cnc(F)cn1 + hydrogen, [H][H] → Fc1cnccn1 + ethane, CC
Broken: C-C in CCc1cnc(F)cn1 101.5, H-H in hydrogen, [H][H] 104.1
Formed: C-H in Fc1cnccn1 109.8, C-H in ethane, CC 101.0
ΔH = 205.6 - 210.8 = -5.2 kcal/mol